## Conformers, computed (gas phase, atoms numbered as in the SMILES, hydrogens last, ±0.004 eV)

### NC(=O)c1cc(F)on1

{"conformer": "1", "shape": "H10-N1-C2-O3 179°; N1-C2-C4-C5 -179°", "delta_e_ev": 0.000}
{"conformer": "2", "shape": "H10-N1-C2-O3 161°; N1-C2-C4-C5 -28°", "delta_e_ev": 0.289}

### NC(=O)c1cc(Oc2ccccc2)on1

{"conformer": "1", "shape": "H16-N1-C2-O3 0°; N1-C2-C4-C5 179°; C5-C6-O7-C8 3°; C6-O7-C8-C9 78°", "delta_e_ev": 0.000}
{"conformer": "2", "shape": "H16-N1-C2-O3 -1°; N1-C2-C4-C5 -179°; C5-C6-O7-C8 -126°; C6-O7-C8-C9 23°", "delta_e_ev": 0.038}
{"conformer": "3", "shape": "H16-N1-C2-O3 -161°; N1-C2-C4-C5 26°; C5-C6-O7-C8 -2°; C6-O7-C8-C9 -98°", "delta_e_ev": 0.288}
{"conformer": "4", "shape": "H16-N1-C2-O3 -10°; N1-C2-C4-C5 31°; C5-C6-O7-C8 131°; C6-O7-C8-C9 158°", "delta_e_ev": 0.313}

### NC(=O)c1cc([SiH3])no1

{"conformer": "1", "shape": "H10-N1-C2-O3 -180°; N1-C2-C4-C5 -180°", "delta_e_ev": 0.000}
{"conformer": "2", "shape": "H10-N1-C2-O3 176°; N1-C2-C4-C5 1°", "delta_e_ev": 0.197}